Electron affinities of radicals (computed, isolated molecules, 298.15 K, from a machine-learned potential, ±3 kJ/mol):

| radical | anion | electron affinity (kJ/mol) |
| --- | --- | --- |
| CC(C)C[N]S(=O)(=O)c1cccc([N+](=O)[O-])c1 | CC(C)C[N-]S(=O)(=O)c1cccc([N+](=O)[O-])c1 | 339 |
| [CH2]C(=O)Oc1cccc2ccc(Br)cc12 | [CH2-]C(=O)Oc1cccc2ccc(Br)cc12 | 235 |
| [O]P(=O)(O)OC1CCCO1 | O=P([O-])(O)OC1CCCO1 | 421 |
| COC(=O)[CH]C(=O)C(=O)Cc1ccco1 | COC(=O)[CH-]C(=O)C(=O)Cc1ccco1 | 311 |
| COC(=O)CC(=O)C(=O)[CH]c1ccco1 | COC(=O)CC(=O)C(=O)[CH-]c1ccco1 | 245 |
| COC[N]C(=O)C(N)CO | COC[N-]C(=O)C(N)CO | 326 |
| COCNC(=O)[C](N)CO | COCNC(=O)[C-](N)CO | 137 |
| COCNC(=O)C(N)C[O] | COCNC(=O)C(N)C[O-] | 247 |
| [O]C(=O)c1cocc1CO | O=C([O-])c1cocc1CO | 399 |
| [CH2]C(=O)Oc1cc2cccc(C(=O)O)c2[nH]1 | [CH2-]C(=O)Oc1cc2cccc(C(=O)O)c2[nH]1 | 251 |
| CC(=O)Oc1cc2cccc(C([O])=O)c2[nH]1 | CC(=O)Oc1cc2cccc(C(=O)[O-])c2[nH]1 | 385 |
| CC(=O)OC1=Cc2cccc(C(=O)O)c2[N]1 | CC(=O)Oc1cc2cccc(C(=O)O)c2[n-]1 | 344 |